# Bonds broken and formed (computed, gas phase, 298.15 K, bond dissociation enthalpies in kJ/mol, ±2 kJ/mol)

C=COC(C)C=CC(N)=O + ClCl -> C=COC(Cl)C=CC(N)=O + CCl
Broken: C-C in C=COC(C)C=CC(N)=O 299.5, Cl-Cl in ClCl 242.0
Formed: C-Cl in C=COC(Cl)C=CC(N)=O 269.2, C-Cl in CCl 349.7
ΔH = 541.5 - 618.9 = -77.4 kJ/mol